**Calculated enthalpies of homolysis of CC(=O)OC1CCCCC1S (gas phase, 298.15 K, machine-learned potential, ±0.5 kcal/mol)**

bond: radicals formed | enthalpy of homolysis (kcal/mol)
- C-S: CC(=O)OC1[CH]CCCC1 + sulfanyl radical, [SH] | 75.3
- S-H: CC(=O)OC1CCCCC1[S] + hydrogen atom, [H] | 87.6
- C-O: CC([O])=O + SC1[CH]CCCC1 | 89.9
- C-C: methyl radical, [CH3] + O=[C]OC1CCCCC1S | 93.9
- C-H: CC(=O)OC1CCCC[C]1S + hydrogen atom, [H] | 94.3
- C-H: CC(=O)O[C]1CCCCC1S + hydrogen atom, [H] | 98.3
- C-H: [CH2]C(=O)OC1CCCCC1S + hydrogen atom, [H] | 98.6
- C-H: CC(=O)OC1C[CH]CCC1S + hydrogen atom, [H] | 99.4
- C-H: CC(=O)OC1CC[CH]CC1S + hydrogen atom, [H] | 99.5
- C-H: CC(=O)OC1CCC[CH]C1S + hydrogen atom, [H] | 99.8
- C-H: CC(=O)OC1[CH]CCCC1S + hydrogen atom, [H] | 99.9
- C-O: acetyl radical, C[C]=O + [O]C1CCCCC1S | 100.1